Computed electron affinities of radicals (gas phase, 298.15 K, ±0.5 kcal/mol)

radical	anion	electron affinity (kcal/mol)
CS(=O)(=O)C1CCCC1C[NH]	CS(=O)(=O)C1CCCC1C[NH-]	34.7
COC(=O)C1[CH]C(=O)NCC1	COC(=O)C1[CH-]C(=O)NCC1	39.7
CS(=O)(=O)[C]1CCCC1CN	CS(=O)(=O)[C-]1CCCC1CN	42.1
COC(=O)[C]1CCNC(=O)C1	COC(=O)[C-]1CCNC(=O)C1	42.1
CC[CH]C(=O)C=CCOC(C)=O	CC[CH-]C(=O)C=CCOC(C)=O	47.8
[CH2]C(=O)OCC=CC(=O)CCC	[CH2-]C(=O)OCC=CC(=O)CCC	49.0
CC(O)C[CH]C=O	CC(O)C[CH-]C=O	53.0
[CH2]S(=O)(=O)C1CCCC1CN	[CH2-]S(=O)(=O)C1CCCC1CN	54.9
COC(=O)C1CC[N]C(=O)C1	COC(=O)C1CC[N-]C(=O)C1	60.6
[O]N=Cc1nnc(Cl)o1	[O-]N=Cc1nnc(Cl)o1	61.0
[C]#Cc1cccc2ccc(C(C)(C)C)cc12	[C-]#Cc1cccc2ccc(C(C)(C)C)cc12	74.5